Proton affinities, calculated (gas phase, 298.15 K, ±1.8 kJ/mol)

N=CC=CBr:

ion formed,atom,proton affinity (kJ/mol)
[NH2+]=CC=CBr,N,914

N=CC=CC(F)(F)F:

ion formed,atom,proton affinity (kJ/mol)
[NH2+]=CC=CC(F)(F)F,N,877

N=CC=CC(F)F:

ion formed,atom,proton affinity (kJ/mol)
[NH2+]=CC=CC(F)F,N,893

N=CC=CC1CO1:

ion formed,atom,proton affinity (kJ/mol)
[NH2+]=CC=CC1CO1,N,938

N=CC=CC=O:

ion formed,atom,proton affinity (kJ/mol)
[NH2+]=CC=CC=O,N,904
N=CC=CC=[OH+],O,806